## Calculated enthalpies of isomers of C5H11NO2Si (isolated molecules, 298.15 K, from a machine-learned potential, ±1.7 kJ/mol)

| isomer | relative enthalpy (kJ/mol) |
| --- | --- |
| CC(=O)CC/C([SiH3])=N\O | 88 |
| O=[N+]([O-])[C@H]1CC[C@H]([SiH3])C1 | 181 |
| N#C[C@](O)([SiH3])CCCO | 0 |
| CC(=O)C/C(C[SiH3])=N/O | 72 |
| C=C[C@H]([SiH3])OC(=O)CN | 2 |
| COCC[C@](O)([SiH3])C#N | 40 |